## Isomers, computed (isolated molecules, 298.15 K)

### C8H8F2N2O (±1 kJ/mol)

isomer: relative enthalpy (kJ/mol)
C=Cc1cn(C(F)F)cc1/C=N/O: 3.2
C=Cc1cn(C(F)F)cc1/C=N\O: 0.0

### C6H11NO5 (±2 kJ/mol)

CC(=O)OCOCOCC(N)=O: 43.7
CC(=O)NCOCOCC(=O)O: 40.5
CN(C)COC(=O)OCC(=O)O: 31.0
CC(=O)OCOC(=O)[C@@H](N)CO: 25.6
CC(=O)NCOC(=O)OCCO: 0.0

### C14H23NO5S (±1.3 kJ/mol)

CCO[C@@]1(OC(=O)[C@@H]2O[C@@H]3SCC[C@H]3O2)CC[C@H](C)[C@@H]1N: 76.1
CCO[C@@]1(OC(=O)[C@@H]2O[C@@H]3SCC[C@H]3O2)CC[C@@H](C)[C@@H]1N: 75.2
CCO[C@@]1(OC(=O)[C@@H]2O[C@@H]3CCS[C@@H]3O2)CC[C@H](C)[C@@H]1N: 0.0

### C12H25N7O4S (±1.4 kJ/mol)

NN[C@@]1(NC(=O)N[C@@H]2C[C@@H]3COCC[C@@H]3N2)CNC[C@H]1S(N)(=O)=O: 34.7
NN[C@@]1(NC(=O)N[C@@H]2C[C@H]3COCC[C@@H]3N2)CNC[C@H]1S(N)(=O)=O: 20.8
NN[C@@]1(NC(=O)N[C@@H]2C[C@H]3COCC[C@H]3N2)CNC[C@H]1S(N)(=O)=O: 20.3
NN[C@@]1(NC(=O)N[C@@H]2C[C@@H]3COCC[C@H]3N2)CNC[C@@H]1S(N)(=O)=O: 0.0

### C9H19NOSi (±2 kJ/mol)

CN(/C=C/[Si](C)(C)C)C[C@@H]1CO1: 210.8
CC(=O)/C=C/N(C)C[Si](C)(C)C: 82.3
C=CCC(=O)N(C)C[Si](C)(C)C: 67.4
C=C(C)CN(C=O)C[Si](C)(C)C: 55.1
C=CCN(C)C(=O)C[Si](C)(C)C: 46.2
C=CCCC(=O)NC[Si](C)(C)C: 35.5
C=CCCNC(=O)C[Si](C)(C)C: 10.9
C=C(C)CNC(=O)C[Si](C)(C)C: 0.0

### C6H8O6 (±2 kJ/mol)

COC(=O)CC(=O)CC(=O)OO: 308.0
O=C(O)CC(=O)C[C@@H](O)C(=O)O: 7.4
O=C(O)CC(=O)[C@@H](O)CC(=O)O: 0.0